Electron affinities of radicals, computed (gas phase, 298.15 K, ±0.02 eV):

radical: anion | electron affinity (eV)
[CH2]C(=O)Cc1ccc(CO)s1: [CH2-]C(=O)Cc1ccc(CO)s1 | 2.199
CC(=O)[CH]c1ccc(CO)s1: CC(=O)[CH-]c1ccc(CO)s1 | 2.223
CC(=O)Cc1ccc(C[O])s1: CC(=O)Cc1ccc(C[O-])s1 | 2.422